Computed electron affinities of radicals (gas phase, 298.15 K, ±0.02 eV):

| radical | anion | electron affinity (eV) |
| --- | --- | --- |
| CC(N)C[NH] | CC(N)C[NH-] | 0.935 |
| CC([NH])CN | CC([NH-])CN | 1.066 |
| C=C[C](C=O)OC(C)=N | C=C[C-](C=O)OC(C)=N | 2.019 |
| C=CS(=O)(=O)[CH]CC | C=CS(=O)(=O)[CH-]CC | 2.111 |
| CC(C)CC(C)[S] | CC(C)CC(C)[S-] | 2.170 |
| NCNS(=O)(=O)[CH]CO | NCNS(=O)(=O)[CH-]CO | 2.275 |
| NC[N]S(=O)(=O)CCO | NC[N-]S(=O)(=O)CCO | 3.428 |
| [C]#Cc1cc(SC)on1 | [C-]#Cc1cc(SC)on1 | 3.653 |